**Computed conformers of C#C[C@@]1(S(N)(=O)=O)CC[C@@H](CCc2ccc(CC)nc2)CN[C@@H]1F (isolated molecules, atoms numbered as in the SMILES, hydrogens last, machine-learned potential, ±0.4 kJ/mol)**

conformer: shape | relative energy (kJ/mol)
1: C2-C3-S4-N5 172°; C3-S4-N5-H26 58°; C9-C10-C11-C12 -56°; C10-C11-C12-C13 -58°; C11-C12-C13-C14 -65° | 0.0
2: C2-C3-S4-N5 169°; C3-S4-N5-H26 -140°; C9-C10-C11-C12 -169°; C10-C11-C12-C13 58°; C11-C12-C13-C14 70° | 2.5
3: C2-C3-S4-N5 170°; C3-S4-N5-H26 -140°; C9-C10-C11-C12 70°; C10-C11-C12-C13 -82°; C11-C12-C13-C14 -61° | 4.7
4: C2-C3-S4-N5 -49°; C3-S4-N5-H26 -63°; C9-C10-C11-C12 -176°; C10-C11-C12-C13 57°; C11-C12-C13-C14 -114° | 8.5
5: C2-C3-S4-N5 49°; C3-S4-N5-H26 135°; C9-C10-C11-C12 -163°; C10-C11-C12-C13 178°; C11-C12-C13-C14 90° | 11.4